Reaction energies (computed, isolated molecules, 298.15 K, from a machine-learned potential, ±0.6 kcal/mol):

| reaction | type | reaction enthalpy (kcal/mol) | ΔG (kcal/mol) |
| --- | --- | --- | --- |
| OOCc1ccccc1 + ClCl = OOCc1ccc(Cl)cc1 + Cl | chlorination of the aromatic ring | -29.2 | -28.8 |
| OOCc1ccccc1 + C = COO + Cc1ccccc1 | exchange of groups with methane | 4.9 | 2.0 |
| OOCc1ccccc1 = O=Cc1ccccc1 + O | loss of water from the hydroperoxide | -61.2 | -71.9 |
| OOCc1ccccc1 + ClCl = OOCc1ccccc1Cl + Cl | chlorination of the aromatic ring | -28.9 | -28.3 |
| O=C(O)CC=CC1CO1 + BrBr = O=C(O)CC(Br)C(Br)C1CO1 | addition of bromine to the C=C bond | -27.9 | -15.7 |
| O=C(O)CC=CC1CO1 + O = O=C(O)CCC(O)C1CO1 | addition of water to the C=C bond | -13.5 | -1.4 |
| O=C(O)CC=CC1CO1 + ClCl = O=C(O)CC=CC1OC1Cl + Cl | chlorination of a saturated carbon | -31.3 | -30.4 |
| O=C(O)CC=CC1CO1 + Br = O=C(O)CCC(Br)C1CO1 | addition of hydrogen bromide to the C=C bond | -18.8 | -7.1 |
| CCC#CCSC + OO = CCC#CCS(C)=O + O | oxidation of the sulfur atom with hydrogen peroxide | -53.2 | -51.7 |
| CCC#CCSC + C = C#CCC + CCSC | exchange of groups with methane | 5.4 | 4.0 |
| CCC#CCSC + ClCl = CCC#CCSCCl + Cl | chlorination of a saturated carbon | -28.1 | -27.1 |
| CCC#CCSC + ClCl = CCC#CC(Cl)SC + Cl | chlorination of a saturated carbon | -26.7 | -26.0 |
| COC(CCN)OC + C = CCC(OC)OC + CN | exchange of groups with methane | 4.4 | 2.7 |
| COC(CCN)OC + ClCl = COC(OC)C(Cl)CN + Cl | chlorination of a saturated carbon | -29.8 | -28.9 |
| COC(CCN)OC + C = CCCN + COCOC | exchange of groups with methane | 6.9 | 5.0 |
| COC(CCN)OC + ClCl = COC(CCN)OCCl + Cl | chlorination of a saturated carbon | -30.9 | -30.3 |
| CC(C)c1nccnn1 + O[N+](=O)[O-] = CC(C)c1nncc([N+](=O)[O-])n1 + O | nitration of the aromatic ring with nitric acid | -25.1 | -23.8 |
| CC(C)c1nccnn1 + ClCl = CC(C)c1ncc(Cl)nn1 + Cl | chlorination of the aromatic ring | -28.5 | -28.1 |
| CC(C)c1nccnn1 + O[N+](=O)[O-] = CC(C)c1ncc([N+](=O)[O-])nn1 + O | nitration of the aromatic ring with nitric acid | -23.9 | -22.7 |
| CC(C)c1nccnn1 + C = CCC + Cc1nccnn1 | exchange of groups with methane | 4.1 | 1.8 |
| OB(O)c1cscn1 + O[N+](=O)[O-] = O=[N+]([O-])c1nc(B(O)O)cs1 + O | nitration of the aromatic ring with nitric acid | -17.2 | -16.2 |
| OB(O)c1cscn1 + ClCl = OB(O)c1csc(Cl)n1 + Cl | chlorination of the aromatic ring | -26.7 | -26.3 |
| OB(O)c1cscn1 + O[N+](=O)[O-] = O=[N+]([O-])c1scnc1B(O)O + O | nitration of the aromatic ring with nitric acid | -18.4 | -17.0 |
| OB(O)c1cscn1 + ClCl = OB(O)c1ncsc1Cl + Cl | chlorination of the aromatic ring | -16.2 | -15.8 |
| Cc1cc(C(F)F)no1 + ClCl = FC(F)c1cc(CCl)on1 + Cl | chlorination of a saturated carbon | -23.2 | -22.6 |
| Cc1cc(C(F)F)no1 + ClCl = Cc1onc(C(F)F)c1Cl + Cl | chlorination of the aromatic ring | -23.7 | -23.3 |
| Cc1cc(C(F)F)no1 + O[N+](=O)[O-] = Cc1onc(C(F)F)c1[N+](=O)[O-] + O | nitration of the aromatic ring with nitric acid | -21.4 | -19.7 |
| Cc1cc(C(F)F)no1 + C = Cc1cc(C)on1 + FCF | exchange of groups with methane | 2.7 | 1.1 |
| OCC=CF + C = CC=CF + CO | exchange of groups with methane | 4.2 | 2.1 |
| OCC=CF + C = C=CF + CCO | exchange of groups with methane | 3.3 | 1.5 |
| OCC=CF + C=CC=C = OCC1CC=CCC1F | Diels-Alder reaction with 1,3-butadiene | -43.7 | -28.8 |
| OCC=CF + O = OCCC(O)F | addition of water to the C=C bond | -22.3 | -10.4 |
| CC(C)C1=CC1 + C = CC1=CC1 + CCC | exchange of groups with methane | 4.2 | 2.6 |
| CC(C)C1=CC1 + C = CC + CCC1=CC1 | exchange of groups with methane | 4.2 | 3.2 |
| CC(C)C1=CC1 + BrBr = CC(C)C1(Br)CC1Br | addition of bromine to the C=C bond | -49.7 | -37.2 |
| CC(C)C1=CC1 + Br = CC(C)C1(Br)CC1 | addition of hydrogen bromide to the C=C bond | -40.3 | -28.4 |
| CPN(C)C + ClCl = CN(C)PCCl + Cl | chlorination of a saturated carbon | -27.0 | -26.4 |
| CPN(C)C + ClCl = CPN(C)CCl + Cl | chlorination of a saturated carbon | -34.4 | -33.9 |
| O=C(O)C1CC1C(F)F = FC(F)C1CC1 + O=C=O | loss of carbon dioxide | -3.9 | -14.6 |
| O=C(O)C1CC1C(F)F + CN = CNC(=O)C1CC1C(F)F + O | condensation of the acid with methylamine | -6.6 | -6.0 |
| O=C(O)C1CC1C(F)F + C = CC1CC1C(=O)O + FCF | exchange of groups with methane | 7.6 | 5.8 |
| O=C(O)C1CC1C(F)F + CO = COC(=O)C1CC1C(F)F + O | esterification with methanol | -5.1 | -3.9 |